Effects of one substituent (calculated, gas phase, 298.15 K, ±0.5 kcal/mol):

Bond dissociation enthalpy

substituent      molecule                    product                              bond dissociation enthalpy (kcal/mol)
ethynyl          C#CC(N)C(=O)NCC=O           C#CC([NH])C(=O)NCC=O + [H]           101.6
methoxy          COC(N)C(=O)NCC=O            COC([NH])C(=O)NCC=O + [H]            100.4
methoxycarbonyl  COC(=O)C(N)C(=O)NCC=O       COC(=O)C([NH])C(=O)NCC=O + [H]       102.2
4-aminophenyl    Nc1ccc(C(N)C(=O)NCC=O)cc1   [NH]C(C(=O)NCC=O)c1ccc(N)cc1 + [H]   100.8
bromo            NC(Br)C(=O)NCC=O            [NH]C(Br)C(=O)NCC=O + [H]            104.4
formyl           NC(C=O)C(=O)NCC=O           [NH]C(C=O)C(=O)NCC=O + [H]           102.1
isopropyl        CC(C)C(N)C(=O)NCC=O         CC(C)C([NH])C(=O)NCC=O + [H]         100.4
hydroxy          NC(O)C(=O)NCC=O             [NH]C(O)C(=O)NCC=O + [H]             102.5
fluoro           NC(F)C(=O)NCC=O             [NH]C(F)C(=O)NCC=O + [H]             102.0
phenyl           NC(C(=O)NCC=O)c1ccccc1      [NH]C(C(=O)NCC=O)c1ccccc1 + [H]      102.3
ethyl            CCC(N)C(=O)NCC=O            CCC([NH])C(=O)NCC=O + [H]            100.2
H                NCC(=O)NCC=O                [NH]CC(=O)NCC=O + [H]                99.9
acetamido        CC(=O)NC(N)C(=O)NCC=O       CC(=O)NC([NH])C(=O)NCC=O + [H]       103.6
benzyl           NC(Cc1ccccc1)C(=O)NCC=O     [NH]C(Cc1ccccc1)C(=O)NCC=O + [H]     100.0
dimethylamino    CN(C)C(N)C(=O)NCC=O         CN(C)C([NH])C(=O)NCC=O + [H]         100.7
trimethylsilyl   C[Si](C)(C)C(N)C(=O)NCC=O   C[Si](C)(C)C([NH])C(=O)NCC=O + [H]   94.7
vinyl            C=CC(N)C(=O)NCC=O           C=CC([NH])C(=O)NCC=O + [H]           101.4
nitro            NC(C(=O)NCC=O)[N+](=O)[O-]  [NH]C(C(=O)NCC=O)[N+](=O)[O-] + [H]  103.8
trifluoromethyl  NC(C(=O)NCC=O)C(F)(F)F      [NH]C(C(=O)NCC=O)C(F)(F)F + [H]      103.0
acetyl           CC(=O)C(N)C(=O)NCC=O        CC(=O)C([NH])C(=O)NCC=O + [H]        102.4

substituent      molecule                         product                                  bond dissociation enthalpy (kcal/mol)
cyclopropyl      NC(=O)c1cccc(NC(=O)CC2CC2)c1     NC(=O)c1cccc([N]C(=O)CC2CC2)c1 + [H]     98.1
acetyl           CC(=O)CC(=O)Nc1cccc(C(N)=O)c1    CC(=O)CC(=O)[N]c1cccc(C(N)=O)c1 + [H]    96.7
H                CC(=O)Nc1cccc(C(N)=O)c1          CC(=O)[N]c1cccc(C(N)=O)c1 + [H]          96.8
trifluoromethyl  NC(=O)c1cccc(NC(=O)CC(F)(F)F)c1  NC(=O)c1cccc([N]C(=O)CC(F)(F)F)c1 + [H]  97.1
dimethylamino    CN(C)CC(=O)Nc1cccc(C(N)=O)c1     CN(C)CC(=O)[N]c1cccc(C(N)=O)c1 + [H]     101.6
mercapto         NC(=O)c1cccc(NC(=O)CS)c1         NC(=O)c1cccc([N]C(=O)CS)c1 + [H]         98.3
tert-butyl       CC(C)(C)CC(=O)Nc1cccc(C(N)=O)c1  CC(C)(C)CC(=O)[N]c1cccc(C(N)=O)c1 + [H]  97.2
cyano            N#CCC(=O)Nc1cccc(C(N)=O)c1       N#CCC(=O)[N]c1cccc(C(N)=O)c1 + [H]       100.0
bromo            NC(=O)c1cccc(NC(=O)CBr)c1        NC(=O)c1cccc([N]C(=O)CBr)c1 + [H]        98.1
methylthio       CSCC(=O)Nc1cccc(C(N)=O)c1        CSCC(=O)[N]c1cccc(C(N)=O)c1 + [H]        100.0
hydroxymethyl    NC(=O)c1cccc(NC(=O)CCO)c1        NC(=O)c1cccc([N]C(=O)CCO)c1 + [H]        97.1
fluoro           NC(=O)c1cccc(NC(=O)CF)c1         NC(=O)c1cccc([N]C(=O)CF)c1 + [H]         100.9
isopropyl        CC(C)CC(=O)Nc1cccc(C(N)=O)c1     CC(C)CC(=O)[N]c1cccc(C(N)=O)c1 + [H]     97.2
ethynyl          C#CCC(=O)Nc1cccc(C(N)=O)c1       C#CCC(=O)[N]c1cccc(C(N)=O)c1 + [H]       99.2
amino            NCC(=O)Nc1cccc(C(N)=O)c1         NCC(=O)[N]c1cccc(C(N)=O)c1 + [H]         99.3
methoxy          COCC(=O)Nc1cccc(C(N)=O)c1        COCC(=O)[N]c1cccc(C(N)=O)c1 + [H]        101.1
methoxycarbonyl  COC(=O)CC(=O)Nc1cccc(C(N)=O)c1   COC(=O)CC(=O)[N]c1cccc(C(N)=O)c1 + [H]   98.3
aminomethyl      NCCC(=O)Nc1cccc(C(N)=O)c1        NCCC(=O)[N]c1cccc(C(N)=O)c1 + [H]        98.7
carbamoyl        NC(=O)CC(=O)Nc1cccc(C(N)=O)c1    NC(=O)CC(=O)[N]c1cccc(C(N)=O)c1 + [H]    97.0
vinyl            C=CCC(=O)Nc1cccc(C(N)=O)c1       C=CCC(=O)[N]c1cccc(C(N)=O)c1 + [H]       98.4

Proton affinity

substituent  molecule                    product                         proton affinity (kcal/mol)
methyl       CCC(=O)C(O)OC(F)(F)F        CCC(=[OH+])C(O)OC(F)(F)F        187.9
2-furyl      O=C(Cc1ccco1)C(O)OC(F)(F)F  OC(OC(F)(F)F)C(=[OH+])Cc1ccco1  190.7
hydroxy      O=C(CO)C(O)OC(F)(F)F        OCC(=[OH+])C(O)OC(F)(F)F        186.1
cyanomethyl  N#CCCC(=O)C(O)OC(F)(F)F     N#CCCC(=[OH+])C(O)OC(F)(F)F     182.6
H            CC(=O)C(O)OC(F)(F)F         CC(=[OH+])C(O)OC(F)(F)F         187.0
methoxy      COCC(=O)C(O)OC(F)(F)F       COCC(=[OH+])C(O)OC(F)(F)F       189.8